Bond dissociation enthalpies (computed, gas phase, 298.15 K, ±2 kJ/mol)

Cc1cccc(CNC2CCC2)c1[Si](C)(C)C

bond,radicals formed,bond dissociation enthalpy (kJ/mol)
C-C,[CH3] + C[Si](C)(C)c1[c]cccc1CNC1CCC1,399.9
C-C,Cc1ccc[c]c1[Si](C)(C)C + [CH2]NC1CCC1,373.3
C-N,[CH2]c1cccc(C)c1[Si](C)(C)C + [NH]C1CCC1,302.5
C-N,Cc1cccc(C[NH])c1[Si](C)(C)C + [CH]1CCC1,364.8
C-Si,Cc1[c]c(CNC2CCC2)ccc1 + C[Si](C)C,409.0
C-Si,Cc1cccc(CNC2CCC2)c1[Si](C)C + [CH3],366.4
C-H,[CH2]c1cccc(CNC2CCC2)c1[Si](C)(C)C + [H],375.2
C-H,Cc1[c]ccc(CNC2CCC2)c1[Si](C)(C)C + [H],467.9
C-H,Cc1c[c]cc(CNC2CCC2)c1[Si](C)(C)C + [H],469.8
C-H,Cc1cc[c]c(CNC2CCC2)c1[Si](C)(C)C + [H],468.6
C-H,Cc1cccc([CH]NC2CCC2)c1[Si](C)(C)C + [H],344.0
N-H,Cc1cccc(C[N]C2CCC2)c1[Si](C)(C)C + [H],397.9
C-H,Cc1cccc(CN[C]2CCC2)c1[Si](C)(C)C + [H],391.4
C-H,Cc1cccc(CNC2[CH]CC2)c1[Si](C)(C)C + [H],421.2
C-H,Cc1cccc(CNC2C[CH]C2)c1[Si](C)(C)C + [H],419.8
C-H,[CH2][Si](C)(C)c1c(C)cccc1CNC1CCC1 + [H],419.0

Cc1ccc2c(C(C)(C)C)c[nH]c2c1

bond,radicals formed,bond dissociation enthalpy (kJ/mol)
C-C,[CH3] + CC(C)(C)c1c[nH]c2c[c]ccc12,431.8
C-C,Cc1ccc2[c]c[nH]c2c1 + C[C](C)C,445.5
C-C,C[C](C)c1c[nH]c2cc(C)ccc12 + [CH3],322.0
C-H,[CH2]c1ccc2c(C(C)(C)C)c[nH]c2c1 + [H],370.7
C-H,Cc1[c]cc2c(C(C)(C)C)c[nH]c2c1 + [H],471.8
C-H,Cc1c[c]c2c(C(C)(C)C)c[nH]c2c1 + [H],467.2
C-H,[CH2]C(C)(C)c1c[nH]c2cc(C)ccc12 + [H],427.0
C-H,Cc1ccc2c(C(C)(C)C)[c][nH]c2c1 + [H],496.4
N-H,Cc1ccc2c(c1)[N]C=C2C(C)(C)C + [H],375.3
C-H,Cc1[c]c2[nH]cc(C(C)(C)C)c2cc1 + [H],473.9

CNC1(CO)CCCN1

bond,radicals formed,bond dissociation enthalpy (kJ/mol)
C-N,[CH3] + [NH]C1(CO)CCCN1,341.4
C-N,C[NH] + OC[C]1CCCN1,333.6
C-C,CN[C]1CCCN1 + [CH2]O,342.1
C-O,[CH2]C1(NC)CCCN1 + [OH],410.6
C-H,[CH2]NC1(CO)CCCN1 + [H],391.9
N-H,C[N]C1(CO)CCCN1 + [H],399.6
C-H,CNC1([CH]O)CCCN1 + [H],392.2
O-H,CNC1(C[O])CCCN1 + [H],446.0
C-H,CNC1(CO)[CH]CCN1 + [H],409.3
C-H,CNC1(CO)C[CH]CN1 + [H],407.7
C-H,CNC1(CO)CC[CH]N1 + [H],383.0
N-H,CNC1(CO)CCC[N]1 + [H],393.2